## Electron affinities of radicals (computed, isolated molecules, 298.15 K, machine-learned potential, ±0.6 kcal/mol)

radical,anion,electron affinity (kcal/mol)
[NH]CNc1c[nH]nn1,[NH-]CNc1c[nH]nn1,32.1
NC[N]c1c[nH]nn1,NC[N-]c1c[nH]nn1,37.8
O=C([CH]C1CC1)c1cccc(Br)c1,O=C([CH-]C1CC1)c1cccc(Br)c1,47.8
[S]C1=CCC1,[S-]C1=CCC1,50.4
[O]c1ccccc1Cc1ccccc1,[O-]c1ccccc1Cc1ccccc1,56.1
[CH2]S(=O)(=O)c1cccc(C=CCSC)c1,[CH2-]S(=O)(=O)c1cccc(C=CCSC)c1,57.0
CC(=O)[C]1CSC(F)OC1(O)NO,CC(=O)[C-]1CSC(F)OC1(O)NO,57.4
[O]Nc1ncc(S(=O)(=O)c2ccnc3ccccc23)c(O)n1,O=S(=O)(c1cnc(N[O-])nc1O)c1ccnc2ccccc12,58.3
[CH2]C(=O)Nc1nc(N=Nc2ccnc(C(=O)OC(N)=O)n2)co1,[CH2-]C(=O)Nc1nc(N=Nc2ccnc(C(=O)OC(N)=O)n2)co1,59.7
NCNC1=C[N]N=N1,NCNc1c[n-]nn1,61.8
O=S(=O)(c1cnc([N]O)nc1O)c1ccnc2ccccc12,O=S(=O)(c1cnc([N-]O)nc1O)c1ccnc2ccccc12,74.0
[C]#CC(Cc1ccco1)N=O,[C-]#CC(Cc1ccco1)N=O,82.0
CC(=O)[N]c1nc(N=Nc2ccnc(C(=O)OC(N)=O)n2)co1,CC(=O)[N-]c1nc(N=Nc2ccnc(C(=O)OC(N)=O)n2)co1,83.1
CC(=O)Nc1nc(N=Nc2ccnc(C(=O)OC([NH])=O)n2)co1,CC(=O)Nc1nc(N=Nc2ccnc(C(=O)OC([NH-])=O)n2)co1,90.3
[O]c1nc(NO)ncc1S(=O)(=O)c1ccnc2ccccc12,O=S(=O)(c1cnc(NO)nc1[O-])c1ccnc2ccccc12,100.2